Enthalpies of isomers (computed, gas phase, 298.15 K)

C6H7F3 (±0.19 kcal/mol)

isomer,enthalpy above the lowest of these (kcal/mol)
C=C/C=C\CC(F)(F)F,1.4
C=C/C=C/CC(F)(F)F,0.0

C5H8O4S (±0.2 kcal/mol)

isomer,enthalpy above the lowest of these (kcal/mol)
CS(=O)(=O)[C@H](O)/C=C\C=O,3.2
CS(=O)(=O)[C@H](O)/C=C/C=O,0.0

C9H11BO3 (±0.2 kcal/mol)

isomer,enthalpy above the lowest of these (kcal/mol)
OB(O)[C@H]1O[C@H]1Cc1ccccc1,0.4
OB(O)[C@H]1O[C@@H]1Cc1ccccc1,0.0

C6H10O2S (±0.4 kcal/mol)

isomer,enthalpy above the lowest of these (kcal/mol)
CC=C=CCS(C)(=O)=O,33.5
CC(=O)C/C=C(\O)CS,0.0

C10H11ClO (±0.2 kcal/mol)

isomer,enthalpy above the lowest of these (kcal/mol)
ClCC/C=C/Oc1ccccc1,0.3
ClCC/C=C\Oc1ccccc1,0.0

C5H11NOS (±0.18 kcal/mol)

isomer,enthalpy above the lowest of these (kcal/mol)
CSCN(C)/C=C/O,3.0
CSCN(C)/C=C\O,0.0

C10H11ClO2S (±0.2 kcal/mol)

isomer,enthalpy above the lowest of these (kcal/mol)
CS(=O)(=O)c1cccc(/C=C\CCl)c1,1.5
CS(=O)(=O)c1cccc(/C=C/CCl)c1,0.0

C6H5ClO2 (±0.19 kcal/mol)

isomer,enthalpy above the lowest of these (kcal/mol)
C#C[C@H]1C(=O)OC[C@H]1Cl,1.2
C#C[C@H]1C(=O)OC[C@@H]1Cl,0.0